# Enthalpies of homolysis of O=C(CCCl)NO, computed (gas phase, 298.15 K, some bonds left out, ±1.8 kJ/mol)

bond  radicals formed                         enthalpy of homolysis (kJ/mol)
N-O   [NH]C(=O)CCCl + hydroxyl radical, [OH]  297
O-H   [O]NC(=O)CCCl + hydrogen atom, [H]      330
C-N   O=[C]CCCl + [NH]O                       331
C-C   [CH2]C(=O)NO + [CH2]Cl                  354
C-Cl  [CH2]CC(=O)NO + chlorine atom, [Cl]     356
N-H   O=C(CCCl)[N]O + hydrogen atom, [H]      360
C-H   O=C([CH]CCl)NO + hydrogen atom, [H]     399
C-H   O=C(C[CH]Cl)NO + hydrogen atom, [H]     413